Calculated electron affinities of radicals (isolated molecules, 298.15 K, machine-learned potential, ±3 kJ/mol)

| radical | anion | electron affinity (kJ/mol) |
| --- | --- | --- |
| CC(C)C#CC[NH] | CC(C)C#CC[NH-] | 87 |
| Cc1nnsc1[N]Cc1noc(SCCO)n1 | Cc1nnsc1[N-]Cc1noc(SCCO)n1 | 280 |
| Cc1nnsc1NCc1noc(SCC[O])n1 | Cc1nnsc1NCc1noc(SCC[O-])n1 | 273 |